**Geometry and vibrations, calculated (isolated molecules, Å, at the energy minimum)**

CC(=O)Nc1cc(C(C)(C)C)[nH]n1, C9H15N3O

Harmonic vibrations (cm^-1): 2, 16, 58, 79, 102, 136, 204, 228, 274, 281, 290, 304, 330, 362, 379, 385, 415, 488, 503, 519, 562, 615, 628, 706, 726, 799, 830, 850, 948, 958, 965, 976, 1008, 1017, 1039, 1051, 1055, 1058, 1136, 1193, 1236, 1249, 1261, 1270, 1327, 1402, 1403, 1406, 1424, 1436, 1472, 1482, 1486, 1489, 1493, 1500, 1510, 1512, 1520, 1523, 1575, 1628, 1757, 3028, 3030, 3037, 3058, 3101, 3106, 3114, 3115, 3119, 3121, 3138, 3155, 3314, 3646, 3691
Zero-point energy: 625.7 kJ/mol
Entropy at 298.15 K (vibrations below 60 cm^-1 counted as 60): 492.4 J/(mol K)
Rotational constants (GHz): 1.873, 0.397, 0.354

28
C9H15N3O
C -0.01 -0.30 0.46
H 0.14 -1.34 0.67
H 1.43 1.65 -2.75
H 1.43 -1.88 -1.46
H -0.29 -2.17 -1.72
H -0.68 -0.23 -4.05
C 1.57 0.57 -2.70
C 0.58 -1.64 -2.10
C -0.87 0.15 -3.05
H -1.63 -0.75 5.24
C -0.41 -0.51 3.52
H 1.79 0.21 -3.70
H -0.25 2.42 -1.13
N -0.44 1.90 0.83
O -0.17 -1.60 3.04
H 0.80 -2.01 -3.11
H -0.66 0.73 5.30
H -0.70 1.50 3.23
C -0.32 0.71 1.39
N -0.21 1.66 -0.48
C 0.33 -0.14 -2.14
N -0.49 0.63 2.77
H 2.44 0.38 -2.07
H 0.09 -0.86 5.55
H -1.07 1.22 -3.12
H -1.77 -0.34 -2.66
C -0.67 -0.32 4.99
C 0.05 0.36 -0.75

NC(=O)[C@@H]1CC[C@@H]1[N+](=O)[O-], C5H8N2O3

Harmonic vibrations (cm^-1): 43, 53, 118, 157, 236, 281, 333, 425, 446, 487, 541, 558, 608, 684, 744, 770, 805, 826, 923, 946, 960, 1035, 1074, 1082, 1118, 1144, 1207, 1245, 1254, 1268, 1286, 1294, 1355, 1404, 1419, 1479, 1504, 1602, 1641, 1768, 3093, 3100, 3108, 3127, 3163, 3174, 3581, 3712
Zero-point energy: 371.9 kJ/mol
Entropy at 298.15 K (vibrations below 60 cm^-1 counted as 60): 399.3 J/(mol K)
Rotational constants (GHz): 1.786, 1.362, 1.002

18
C5H8N2O3
H -0.21 -1.23 -1.64
H -2.39 -1.32 -0.38
O 1.92 -1.73 -0.40
C -1.53 0.79 -0.53
H 0.54 1.08 -1.44
C -1.60 -0.67 -0.02
O 0.46 -2.30 1.10
H -1.55 -0.70 1.06
C 0.66 1.17 0.71
O 0.01 1.65 1.62
H 2.46 1.24 1.61
C -0.21 -0.87 -0.62
N 0.79 -1.71 0.09
H -1.91 1.55 0.13
C 0.01 0.67 -0.58
N 2.01 1.05 0.74
H 2.48 0.45 0.09
H -1.95 0.90 -1.53

[O-]/[O+]=C\CCl, C2H3ClO2

Harmonic vibrations (cm^-1): 100, 216, 311, 434, 633, 714, 841, 907, 920, 1094, 1147, 1242, 1308, 1444, 1519, 3071, 3116, 3220
Zero-point energy: 133.0 kJ/mol
Entropy at 298.15 K (vibrations below 60 cm^-1 counted as 60): 312.9 J/(mol K)
Rotational constants (GHz): 17.244, 1.794, 1.641

8
C2H3ClO2
C 0.06 0.73 -0.05
H 0.55 0.94 0.91
C 0.16 -0.70 -0.36
O -0.33 -1.54 0.45
Cl 0.82 1.69 -1.33
H -0.98 1.01 0.06
H 0.63 -1.12 -1.24
O -0.91 -1.01 1.56

C[Si](C)(C)[C@@H]1CC[C@@H](C(=O)N[C@H]2CCCNC2)C1, C14H28N2OSi

Harmonic vibrations (cm^-1): 4, 10, 29, 48, 65, 78, 85, 125, 142, 154, 159, 168, 180, 189, 203, 215, 231, 238, 252, 290, 314, 347, 365, 378, 422, 446, 457, 468, 483, 559, 614, 634, 674, 696, 699, 707, 741, 759, 765, 771, 782, 827, 855, 860, 863, 876, 886, 892, 897, 939, 953, 959, 969, 980, 1000, 1011, 1033, 1072, 1086, 1096, 1126, 1133, 1140, 1161, 1177, 1183, 1188, 1223, 1248, 1250, 1272, 1286, 1286, 1291, 1294, 1301, 1305, 1311, 1318, 1328, 1340, 1345, 1352, 1380, 1382, 1392, 1412, 1429, 1458, 1460, 1461, 1471, 1471, 1478, 1483, 1489, 1492, 1493, 1496, 1502, 1505, 1514, 1543, 1735, 2919, 2928, 3000, 3006, 3019, 3025, 3025, 3026, 3028, 3045, 3046, 3046, 3072, 3084, 3088, 3090, 3097, 3103, 3106, 3107, 3107, 3108, 3109, 3109, 3109, 3110, 3551, 3641
Zero-point energy: 1074.3 kJ/mol
Entropy at 298.15 K (vibrations below 60 cm^-1 counted as 60): 633.8 J/(mol K)
Rotational constants (GHz): 1.152, 0.120, 0.118

46
C14H28N2OSi
H 1.58 -0.99 -0.67
C -0.84 1.27 3.86
H 1.14 1.38 3.10
H 1.04 0.05 -1.98
C -0.13 -3.75 -4.43
C 0.08 0.16 1.04
H 0.42 4.87 4.44
O 0.65 -0.69 1.71
H 0.18 -3.93 -5.46
H 3.02 -1.50 -3.38
H -2.49 -0.78 -0.13
H -0.93 -0.61 -4.80
H -0.68 2.04 0.92
H 1.00 3.71 2.28
C -1.41 -1.80 -1.77
C 0.23 3.33 2.94
H 2.85 -3.24 -3.19
H -1.26 -1.95 0.37
H 0.59 0.20 -4.40
N -0.16 1.41 1.51
H -1.83 -1.10 -2.50
H 0.13 -4.63 -3.84
C -1.51 -1.19 -0.37
C -0.55 3.16 5.32
H 1.47 3.48 4.70
H -1.84 1.62 3.56
H -0.83 0.18 3.82
H 0.49 -0.86 -5.81
H -0.79 0.79 -0.82
C 0.71 -0.71 -1.27
C 0.47 3.78 4.38
H -1.06 1.26 5.88
C 0.11 -1.96 -1.97
Si 0.67 -2.21 -3.74
H 0.41 -2.84 -1.39
C -0.40 -0.13 -0.37
H -0.73 3.73 2.60
N -0.47 1.71 5.19
H 2.89 -2.53 -4.80
H -0.34 3.43 6.35
H -1.22 -3.67 -4.42
C 2.53 -2.39 -3.78
H -1.95 -2.74 -1.86
C 0.16 -0.73 -4.77
H -1.55 3.54 5.07
C 0.17 1.81 2.86

c1cnc(CCC[C@@H]2CCC[C@@H]3CCS[C@@H]4OCC[C@@]234)cn1, C18H26N2OS

Harmonic vibrations (cm^-1): 23, 44, 53, 68, 82, 130, 148, 162, 174, 180, 198, 224, 239, 271, 297, 301, 320, 348, 360, 370, 398, 418, 425, 441, 479, 519, 536, 551, 582, 597, 642, 654, 685, 705, 714, 762, 782, 807, 820, 835, 853, 857, 872, 882, 894, 925, 936, 946, 955, 968, 980, 986, 1006, 1017, 1024, 1029, 1034, 1042, 1061, 1067, 1076, 1080, 1099, 1106, 1118, 1129, 1139, 1154, 1181, 1187, 1201, 1206, 1212, 1224, 1226, 1237, 1244, 1265, 1269, 1301, 1302, 1306, 1320, 1328, 1328, 1339, 1352, 1358, 1364, 1366, 1371, 1375, 1383, 1385, 1392, 1396, 1408, 1425, 1437, 1468, 1481, 1487, 1490, 1494, 1497, 1500, 1504, 1510, 1511, 1533, 1579, 1624, 2913, 2983, 3015, 3018, 3020, 3022, 3024, 3030, 3032, 3033, 3044, 3046, 3058, 3064, 3071, 3074, 3081, 3096, 3096, 3098, 3107, 3133, 3166, 3167, 3168, 3188
Zero-point energy: 1104.7 kJ/mol
Entropy at 298.15 K (vibrations below 60 cm^-1 counted as 60): 585.5 J/(mol K)
Rotational constants (GHz): 0.444, 0.208, 0.205

48
C18H26N2OS
H 3.11 -1.88 -0.15
C 1.18 -1.04 0.41
H 0.20 0.91 0.67
C 0.24 1.01 -2.02
H 0.62 -3.00 -2.35
C -3.03 1.60 2.37
H 0.27 -0.98 3.03
C 0.68 0.15 1.26
H 1.01 -1.93 1.01
H -1.32 0.51 4.08
C -0.26 -0.29 2.38
C -1.64 1.81 2.43
H -3.89 3.92 0.29
N -3.84 2.34 1.62
C -1.28 0.96 -2.01
N -1.07 2.81 1.75
C -0.76 0.89 3.22
H 0.59 1.57 -1.15
H 1.55 0.63 1.72
H -1.70 1.96 -1.95
C 0.50 -1.32 -0.97
H 2.90 -1.14 -2.51
H -1.29 -1.67 -2.03
S -1.99 0.04 -0.61
H 4.14 0.24 -0.90
H -0.83 -4.32 -1.04
C -0.36 -3.51 -0.47
C 2.46 -0.20 -2.17
C -1.02 -1.42 -0.99
C 2.70 -0.93 0.20
H 0.09 1.47 3.59
H 1.74 -3.16 -1.00
C 0.94 -0.36 -2.10
H 0.01 -3.92 0.47
C 3.06 0.15 -0.81
H 2.71 0.56 -2.91
H -1.44 4.36 0.43
C 0.75 -2.81 -1.28
H 0.55 1.59 -2.90
H 2.69 1.12 -0.47
H 0.60 -0.82 -3.03
H -3.48 0.81 2.94
C -1.89 3.55 0.99
H -1.11 -0.83 1.96
H 3.17 -0.73 1.17
H -1.65 0.50 -2.94
C -3.25 3.31 0.92
O -1.34 -2.51 -0.16